Enthalpies of isomers of C4H7BrOS (calculated, gas phase, 298.15 K, ±0.3 kcal/mol)

isomer	ΔH relative to the lowest isomer listed (kcal/mol)
BrCSC[C@@H]1CO1	26.6
O=CC[C@@H](Br)CS	0.0
SC[C@@H](Br)[C@@H]1CO1	22.9
S[C@@H]1CO[C@H](Br)C1	1.6
CS/C=C\[C@@H](O)Br	11.1